**Calculated isomers (gas phase, 298.15 K)**

C5H9FO4 (±1.9 kJ/mol):

isomer,enthalpy above the lowest of these (kJ/mol)
COC(=O)C[C@H](O)[C@H](O)F,39.0
CO[C@](O)(F)CCC(=O)O,0.0
O=C(O)COCOCCF,124.2

C19H18N2O (±1.3 kJ/mol):

isomer,enthalpy above the lowest of these (kJ/mol)
C#Cc1ccc(NO)c2c1CC[C@H](/N=C\c1ccccc1)C2,24.3
C#Cc1ccc(NO)c2c1CC[C@H](/N=C/c1ccccc1)C2,0.0

C9H13FO (±0.9 kJ/mol):

isomer,enthalpy above the lowest of these (kJ/mol)
C=CO[C@H](/C=C/CF)C1CC1,0.0
C=CO[C@H](/C=C\CF)C1CC1,3.3

C15H14N2O (±1.2 kJ/mol):

isomer,enthalpy above the lowest of these (kJ/mol)
Nc1ccc(/N=C\C=C/Oc2ccccc2)cc1,12.7
Nc1ccc(/N=C\C=C\Oc2ccccc2)cc1,10.8
Nc1ccc(/N=C/C=C/Oc2ccccc2)cc1,0.0
Nc1ccc(/N=C/C=C\Oc2ccccc2)cc1,0.9

C3H8FNO2S2 (±1.7 kJ/mol):

isomer,enthalpy above the lowest of these (kJ/mol)
CSCNS(=O)(=O)CF,44.5
CSCS(=O)(=O)NCF,0.0

C13H21N3O6S (±4 kJ/mol):

isomer,enthalpy above the lowest of these (kJ/mol)
CO[C@H]1NC[C@H](S(=O)(=O)c2onnc2OC(C)C)[C@H]2OCC[C@H]21,256.2
CS(=O)(=O)[C@H]1N[C@H]1NC(=O)CNC(=O)[C@@]12CCO[C@@H]1CCCO2,0.0

C11H12ClNO (±1 kJ/mol):

isomer,enthalpy above the lowest of these (kJ/mol)
NC(=O)[C@H]1CC[C@H]1c1ccc(Cl)cc1,2.5
NC(=O)[C@H]1CC[C@@H]1c1ccc(Cl)cc1,0.0

C12H16BrF5N2O4 (±1.4 kJ/mol):

isomer,enthalpy above the lowest of these (kJ/mol)
CNN[C@]1(C(C)=O)[C@@H](OC(F)(F)F)CCC[C@@]1(C(=O)O)C(F)(F)Br,8.8
CNN[C@]1(C(C)=O)[C@H](OC(F)(F)F)CCC[C@@]1(C(=O)O)C(F)(F)Br,23.1
CNN[C@]1(C(C)=O)[C@H](OC(F)(F)F)CCC[C@]1(C(=O)O)C(F)(F)Br,8.8
CNN[C@]1(C(C)=O)[C@@H](OC(F)(F)F)CCC[C@]1(C(=O)O)C(F)(F)Br,0.0